Computed bond dissociation enthalpy by substituent (gas phase, 298.15 K, ±0.02 eV)

substituent	molecule	product	bond dissociation enthalpy (eV)
phenyl	O=[N+]([O-])CCCc1ccccc1	[CH2]C[N+](=O)[O-] + [CH2]c1ccccc1	3.464
methylthio	CSCCC[N+](=O)[O-]	[CH2]SC + [CH2]C[N+](=O)[O-]	3.600
dimethylamino	CN(C)CCC[N+](=O)[O-]	[CH2]N(C)C + [CH2]C[N+](=O)[O-]	3.610
cyano	N#CCCC[N+](=O)[O-]	[CH2]C#N + [CH2]C[N+](=O)[O-]	3.610
amino	NCCC[N+](=O)[O-]	[CH2]N + [CH2]C[N+](=O)[O-]	3.676
formyl	O=CCCC[N+](=O)[O-]	[CH2]C=O + [CH2]C[N+](=O)[O-]	3.678
mercapto	O=[N+]([O-])CCCS	[CH2]C[N+](=O)[O-] + [CH2]S	3.699
acetamido	CC(=O)NCCC[N+](=O)[O-]	[CH2]NC(C)=O + [CH2]C[N+](=O)[O-]	3.749
carboxy	O=C(O)CCC[N+](=O)[O-]	[CH2]C(=O)O + [CH2]C[N+](=O)[O-]	3.816
methoxycarbonyl	COC(=O)CCC[N+](=O)[O-]	[CH2]C(=O)OC + [CH2]C[N+](=O)[O-]	3.829
cyclopropyl	O=[N+]([O-])CCCC1CC1	[CH2]C[N+](=O)[O-] + [CH2]C1CC1	3.843
hydroxy	O=[N+]([O-])CCCO	[CH2]C[N+](=O)[O-] + [CH2]O	3.843
carbamoyl	NC(=O)CCC[N+](=O)[O-]	[CH2]C(N)=O + [CH2]C[N+](=O)[O-]	3.870
chloro	O=[N+]([O-])CCCCl	[CH2]C[N+](=O)[O-] + [CH2]Cl	3.893
2-hydroxyethyl	O=[N+]([O-])CCCCCO	[CH2]C[N+](=O)[O-] + [CH2]CCO	3.953
benzyl	O=[N+]([O-])CCCCc1ccccc1	[CH2]C[N+](=O)[O-] + [CH2]Cc1ccccc1	3.980
fluoromethyl	O=[N+]([O-])CCCCF	[CH2]C[N+](=O)[O-] + [CH2]CF	3.985
hydroxymethyl	O=[N+]([O-])CCCCO	[CH2]C[N+](=O)[O-] + [CH2]CO	3.990
propargyl	C#CCCCC[N+](=O)[O-]	C#CC[CH2] + [CH2]C[N+](=O)[O-]	4.005
fluoro	O=[N+]([O-])CCCF	[CH2]C[N+](=O)[O-] + [CH2]F	4.036

substituent	molecule	product	bond dissociation enthalpy (eV)
H	CN(C)C(=O)Cc1ccccc1	C[N]C + O=[C]Cc1ccccc1	3.948
carbamoyl	CN(CC(N)=O)C(=O)Cc1ccccc1	C[N]CC(N)=O + O=[C]Cc1ccccc1	3.952
carboxy	CN(CC(=O)O)C(=O)Cc1ccccc1	C[N]CC(=O)O + O=[C]Cc1ccccc1	3.974
methyl	CCN(C)C(=O)Cc1ccccc1	CC[N]C + O=[C]Cc1ccccc1	3.974
aminomethyl	CN(CCN)C(=O)Cc1ccccc1	C[N]CCN + O=[C]Cc1ccccc1	3.977
cyclopropyl	CN(CC1CC1)C(=O)Cc1ccccc1	C[N]CC1CC1 + O=[C]Cc1ccccc1	3.994
dimethylamino	CN(C)CN(C)C(=O)Cc1ccccc1	C[N]CN(C)C + O=[C]Cc1ccccc1	3.995
ethyl	CCCN(C)C(=O)Cc1ccccc1	CCC[N]C + O=[C]Cc1ccccc1	3.995
isopropyl	CC(C)CN(C)C(=O)Cc1ccccc1	C[N]CC(C)C + O=[C]Cc1ccccc1	3.995
ethynyl	C#CCN(C)C(=O)Cc1ccccc1	C#CC[N]C + O=[C]Cc1ccccc1	3.998
methoxy	COCN(C)C(=O)Cc1ccccc1	C[N]COC + O=[C]Cc1ccccc1	4.002
vinyl	C=CCN(C)C(=O)Cc1ccccc1	C=CC[N]C + O=[C]Cc1ccccc1	4.015
mercapto	CN(CS)C(=O)Cc1ccccc1	C[N]CS + O=[C]Cc1ccccc1	4.020
acetyl	CC(=O)CN(C)C(=O)Cc1ccccc1	C[N]CC(C)=O + O=[C]Cc1ccccc1	4.020
fluoro	CN(CF)C(=O)Cc1ccccc1	C[N]CF + O=[C]Cc1ccccc1	4.021
phenyl	CN(Cc1ccccc1)C(=O)Cc1ccccc1	C[N]Cc1ccccc1 + O=[C]Cc1ccccc1	4.033
methylsulfonyl	CN(CS(C)(=O)=O)C(=O)Cc1ccccc1	C[N]CS(C)(=O)=O + O=[C]Cc1ccccc1	4.036
chloro	CN(CCl)C(=O)Cc1ccccc1	C[N]CCl + O=[C]Cc1ccccc1	4.039
hydroxy	CN(CO)C(=O)Cc1ccccc1	C[N]CO + O=[C]Cc1ccccc1	4.047
methoxycarbonyl	COC(=O)CN(C)C(=O)Cc1ccccc1	C[N]CC(=O)OC + O=[C]Cc1ccccc1	4.094

substituent	molecule	product	bond dissociation enthalpy (eV)
tert-butyl	CC(C)(C)c1ccccc1C(C)(C)C	CC(C)(C)c1[c]cccc1C(C)(C)C + [H]	4.611
trifluoromethyl	CC(C)(C)c1ccccc1C(F)(F)F	CC(C)(C)c1[c]cccc1C(F)(F)F + [H]	4.736
isopropyl	CC(C)c1ccccc1C(C)(C)C	CC(C)c1ccc[c]c1C(C)(C)C + [H]	4.746
ethyl	CCc1ccccc1C(C)(C)C	CCc1ccc[c]c1C(C)(C)C + [H]	4.749
methyl	Cc1ccccc1C(C)(C)C	Cc1ccc[c]c1C(C)(C)C + [H]	4.751
cyclopropyl	CC(C)(C)c1ccccc1C1CC1	CC(C)(C)c1[c]cccc1C1CC1 + [H]	4.751
benzyl	CC(C)(C)c1ccccc1Cc1ccccc1	CC(C)(C)c1[c]cccc1Cc1ccccc1 + [H]	4.754
methylthio	CSc1ccccc1C(C)(C)C	CSc1ccc[c]c1C(C)(C)C + [H]	4.760
vinyl	C=Cc1ccccc1C(C)(C)C	C=Cc1ccc[c]c1C(C)(C)C + [H]	4.766
mercapto	CC(C)(C)c1ccccc1S	CC(C)(C)c1[c]cccc1S + [H]	4.767
amino	CC(C)(C)c1ccccc1N	CC(C)(C)c1[c]cccc1N + [H]	4.768
dimethylamino	CN(C)c1ccccc1C(C)(C)C	CN(C)c1ccc[c]c1C(C)(C)C + [H]	4.774
acetyl	CC(=O)c1ccccc1C(C)(C)C	CC(=O)c1ccc[c]c1C(C)(C)C + [H]	4.775
carbamoyl	CC(C)(C)c1ccccc1C(N)=O	CC(C)(C)c1[c]cccc1C(N)=O + [H]	4.778
formyl	CC(C)(C)c1ccccc1C=O	CC(C)(C)c1[c]cccc1C=O + [H]	4.779
carboxy	CC(C)(C)c1ccccc1C(=O)O	CC(C)(C)c1[c]cccc1C(=O)O + [H]	4.780
methoxycarbonyl	COC(=O)c1ccccc1C(C)(C)C	COC(=O)c1ccc[c]c1C(C)(C)C + [H]	4.782
methoxy	COc1ccccc1C(C)(C)C	COc1ccc[c]c1C(C)(C)C + [H]	4.791
H	tert-butylbenzene (CC(C)(C)c1ccccc1)	CC(C)(C)c1[c]cccc1 + [H]	4.823
fluoro	CC(C)(C)c1ccccc1F	CC(C)(C)c1[c]cccc1F + [H]	4.824